# Bond strengths of Cc1ccc2ccc(F)cc2n1, computed (gas phase, 298.15 K, from a machine-learned potential, ±2 kJ/mol)

| bond | radicals formed | bond dissociation enthalpy (kJ/mol) |
| --- | --- | --- |
| C-C | methyl radical ([CH3]) + Fc1ccc2cc[c]nc2c1 | 416 |
| C-F | Cc1ccc2cc[c]cc2n1 + fluorine atom ([F]) | 529 |
| C-H | [CH2]c1ccc2ccc(F)cc2n1 + hydrogen atom ([H]) | 380 |
| C-H | Cc1[c]cc2ccc(F)cc2n1 + hydrogen atom ([H]) | 473 |
| C-H | Cc1c[c]c2ccc(F)cc2n1 + hydrogen atom ([H]) | 470 |
| C-H | Cc1ccc2[c]cc(F)cc2n1 + hydrogen atom ([H]) | 474 |
| C-H | Cc1ccc2c[c]c(F)cc2n1 + hydrogen atom ([H]) | 483 |
| C-H | Cc1ccc2ccc(F)[c]c2n1 + hydrogen atom ([H]) | 492 |